Conformers, computed (gas phase, atoms numbered as in the SMILES, hydrogens last, machine-learned potential, ±0.004 eV)

CCN(C)C1CCCC1:

conformer: shape, ΔE (eV)
- 1: C1-C2-N3-C4 63°; C2-N3-C5-C6 178°, 0.000
- 2: C1-C2-N3-C4 -67°; C2-N3-C5-C6 171°, 0.016
- 3: C1-C2-N3-C4 78°; C2-N3-C5-C6 63°, 0.040
- 4: C1-C2-N3-C4 140°; C2-N3-C5-C6 177°, 0.058
- 5: C1-C2-N3-C4 67°; C2-N3-C5-C6 169°, 0.067

CCN(C)[C@@H]1CS[C@@H]([N+](=O)[O-])N(C)[C@@H]1C(=O)O:

- 1: C1-C2-N3-C4 64°; C2-N3-C5-C6 -66°; S7-C8-N9-O10 -99°; N12-C14-C15-O16 -17°; C14-C15-O17-H34 176°; N3 on C5 axial; N9 on C8 axial; C13 on N12 equatorial; C15 on C14 equatorial, 0.000
- 2: C1-C2-N3-C4 -70°; C2-N3-C5-C6 52°; S7-C8-N9-O10 -128°; N12-C14-C15-O16 92°; C14-C15-O17-H34 -11°; N3 on C5 axial; N9 on C8 axial; C13 on N12 equatorial; C15 on C14 equatorial; hydrogen bond O17-H···N3 1.66 Å, 0.028
- 3: C1-C2-N3-C4 154°; C2-N3-C5-C6 -82°; S7-C8-N9-O10 55°; N12-C14-C15-O16 97°; C14-C15-O17-H34 -14°; N3 on C5 axial; N9 on C8 axial; C13 on N12 equatorial; C15 on C14 equatorial; hydrogen bond O17-H···N3 1.67 Å, 0.029
- 4: C1-C2-N3-C4 164°; C2-N3-C5-C6 -123°; S7-C8-N9-O10 99°; N12-C14-C15-O16 -62°; C14-C15-O17-H34 178°, 0.068

CCN(C)[C@@H]1CS[C@@H]([N+](=O)[O-])N(C)[C@H]1C(=O)O:

- 1: C1-C2-N3-C4 171°; C2-N3-C5-C6 -76°; S7-C8-N9-O10 12°; N12-C14-C15-O16 -27°; C14-C15-O17-H34 -3°; N3 on C5 equatorial; N9 on C8 equatorial; C13 on N12 axial; C15 on C14 equatorial; hydrogen bond O17-H···N3 1.65 Å, 0.000
- 2: C1-C2-N3-C4 67°; C2-N3-C5-C6 -70°; S7-C8-N9-O10 -158°; N12-C14-C15-O16 -141°; C14-C15-O17-H34 -9°; hydrogen bond O17-H···N12 2.12 Å, 0.002
- 3: C1-C2-N3-C4 -74°; C2-N3-C5-C6 56°; S7-C8-N9-O10 -125°; N12-C14-C15-O16 47°; C14-C15-O17-H34 -177°, 0.004
- 4: C1-C2-N3-C4 80°; C2-N3-C5-C6 -160°; S7-C8-N9-O10 -152°; N12-C14-C15-O16 157°; C14-C15-O17-H34 8°; N3 on C5 axial; N9 on C8 axial; C13 on N12 axial; C15 on C14 axial; hydrogen bond O17-H···N12 2.06 Å, 0.012
- 5: C1-C2-N3-C4 -72°; C2-N3-C5-C6 -174°; S7-C8-N9-O10 -154°; N12-C14-C15-O16 158°; C14-C15-O17-H34 8°; N3 on C5 axial; N9 on C8 axial; C13 on N12 axial; C15 on C14 axial; hydrogen bond O17-H···N12 2.05 Å, 0.040

CCN(C)[C@@H]1CS[C@H]([N+](=O)[O-])N(C)[C@@H]1C(=O)O:

- 1: C1-C2-N3-C4 77°; C2-N3-C5-C6 -158°; S7-C8-N9-O10 147°; N12-C14-C15-O16 17°; C14-C15-O17-H34 6°; N3 on C5 equatorial; N9 on C8 axial; C13 on N12 equatorial; C15 on C14 axial; hydrogen bond O17-H···N3 1.69 Å, 0.000
- 2: C1-C2-N3-C4 165°; C2-N3-C5-C6 -124°; S7-C8-N9-O10 86°; N12-C14-C15-O16 67°; C14-C15-O17-H34 177°; N3 on C5 equatorial; N9 on C8 axial; C13 on N12 equatorial; C15 on C14 axial, 0.148
- 3: C1-C2-N3-C4 75°; C2-N3-C5-C6 52°; S7-C8-N9-O10 73°; N12-C14-C15-O16 -111°; C14-C15-O17-H34 -176°; N3 on C5 equatorial; N9 on C8 axial; C13 on N12 equatorial; C15 on C14 axial, 0.164
- 4: C1-C2-N3-C4 163°; C2-N3-C5-C6 -121°; S7-C8-N9-O10 6°; N12-C14-C15-O16 91°; C14-C15-O17-H34 172°; N3 on C5 equatorial; N9 on C8 axial; C13 on N12 equatorial; C15 on C14 axial, 0.188
- 5: C1-C2-N3-C4 -77°; C2-N3-C5-C6 -77°; S7-C8-N9-O10 86°; N12-C14-C15-O16 67°; C14-C15-O17-H34 177°; N3 on C5 equatorial; N9 on C8 axial; C13 on N12 equatorial; C15 on C14 axial, 0.191

CCN(C)[C@@H]1CS[C@H]([N+](=O)[O-])N(C)[C@H]1C(=O)O:

- 1: C1-C2-N3-C4 -72°; C2-N3-C5-C6 -95°; S7-C8-N9-O10 92°; N12-C14-C15-O16 7°; C14-C15-O17-H34 -15°; hydrogen bond O17-H···N3 1.73 Å, 0.000
- 2: C1-C2-N3-C4 78°; C2-N3-C5-C6 75°; S7-C8-N9-O10 93°; N12-C14-C15-O16 -3°; C14-C15-O17-H34 178°, 0.014
- 3: C1-C2-N3-C4 -64°; C2-N3-C5-C6 -157°; S7-C8-N9-O10 93°; N12-C14-C15-O16 -3°; C14-C15-O17-H34 178°, 0.018
- 4: C1-C2-N3-C4 163°; C2-N3-C5-C6 -78°; S7-C8-N9-O10 99°; N12-C14-C15-O16 -133°; C14-C15-O17-H34 -10°; N3 on C5 equatorial; N9 on C8 axial; C13 on N12 equatorial; C15 on C14 equatorial; hydrogen bond O17-H···N12 2.21 Å, 0.065
- 5: C1-C2-N3-C4 63°; C2-N3-C5-C6 -78°; S7-C8-N9-O10 116°; N12-C14-C15-O16 -28°; C14-C15-O17-H34 -3°; N3 on C5 equatorial; N9 on C8 axial; C13 on N12 axial; C15 on C14 equatorial; hydrogen bond O17-H···N3 1.64 Å, 0.088

CCN(C)[C@@H]1Cc2snnc21:

- 1: C1-C2-N3-C4 -70°; C2-N3-C5-C6 -76°, 0.000
- 2: C1-C2-N3-C4 75°; C2-N3-C5-C6 63°, 0.018
- 3: C1-C2-N3-C4 -164°; C2-N3-C5-C6 -174°, 0.027
- 4: C1-C2-N3-C4 -175°; C2-N3-C5-C6 -86°, 0.031
- 5: C1-C2-N3-C4 67°; C2-N3-C5-C6 -72°, 0.044